# Geometry, computed (isolated molecules, Å, at the energy minimum)

30
C10H11N7OS
N 0.02 -0.85 5.17
C 0.32 -0.37 3.07
H -0.65 -2.33 -0.80
N 0.96 0.54 3.77
C 1.41 2.45 -2.80
N 0.27 -0.43 1.70
H 0.93 -1.42 -2.14
O -1.02 -2.29 1.60
H -0.82 -2.04 3.67
H -3.78 -0.43 -0.79
C 1.11 0.55 -1.41
H 1.75 -1.31 -0.59
C 0.91 -0.92 -1.17
C 1.46 3.18 -1.61
C -1.58 -0.44 -0.92
N 1.17 1.32 -0.32
N -0.27 -1.24 3.91
C -0.41 -1.40 1.03
H 0.72 0.34 1.18
S -2.14 -0.62 -2.63
C -2.92 -1.03 -1.04
C 1.22 1.09 -2.69
H 1.16 0.45 -3.56
C -0.42 -1.31 -0.49
H -1.53 0.59 -0.59
H -3.01 -2.09 -0.84
H 1.60 4.25 -1.61
N 0.74 0.21 5.07
N 1.34 2.63 -0.41
H 1.50 2.94 -3.75
SMILES: O=C(Nc1nnn[nH]1)[C@H](Cc1cccnn1)[C@@H]1CS1

33
C11H16N6
H 0.02 2.79 -2.75
C 0.54 -0.53 2.14
N -1.59 -1.77 -0.32
N -0.25 -1.62 2.25
H 2.86 0.59 1.94
C -2.98 -0.14 -0.98
C 0.61 -0.68 -0.39
H -3.93 0.29 -1.23
C 2.59 0.17 0.98
N -2.86 -1.42 -0.57
H 3.04 -0.82 0.90
H -0.72 -2.12 1.51
H 0.92 -1.72 -0.30
H -0.97 2.35 -0.52
C -1.28 1.77 -1.39
H 0.67 1.09 0.82
H -2.14 2.28 -1.84
H 0.17 -0.88 5.24
C -1.70 0.39 -0.99
H 1.89 1.67 -2.36
H 2.35 -0.34 -1.61
H -3.59 -2.10 -0.45
H 2.99 0.80 0.19
C -0.88 -0.67 -0.56
N 1.12 1.32 -1.80
C 1.06 0.07 0.87
H 0.87 -0.67 -2.52
N 0.83 -0.08 3.36
C -0.13 1.77 -2.39
C 1.28 -0.12 -1.66
H -0.42 1.15 -3.26
N -0.52 -1.89 3.54
C 0.16 -0.95 4.17
SMILES: C[C@H](c1ncn[nH]1)[C@@H]1CNCCc2c[nH]nc21

23
C7H12ClNO2
H -0.78 2.09 -1.96
C -0.75 1.28 -1.23
O 0.69 -0.83 0.31
H 3.30 -2.60 -0.54
H 1.07 0.69 1.64
H 1.79 -3.18 0.19
H -1.06 -0.56 2.15
H -0.58 0.34 -1.77
C -1.05 0.29 1.46
H -3.09 0.06 0.81
H -1.92 -0.84 -0.16
H 1.76 -2.49 -1.42
O 2.87 -0.28 0.43
Cl -3.29 1.04 -1.73
H -1.28 1.19 2.03
C 2.01 -1.07 0.14
C 0.35 1.52 -0.21
N -2.04 1.24 -0.53
H 1.32 1.54 -0.70
C -2.10 0.09 0.38
H 0.19 2.48 0.27
C 0.34 0.45 0.87
C 2.24 -2.43 -0.44
SMILES: CC(=O)OC1CCN(Cl)CC1

13
C3H7BrN2
H 0.52 -1.57 -0.10
C -1.88 -0.92 -0.36
H 2.27 0.18 -0.43
N 1.32 1.76 0.53
N -0.82 0.00 -0.05
H 0.88 2.13 -0.30
H -1.58 -1.96 -0.35
H -2.73 -0.74 0.28
C 1.54 0.34 0.36
C 0.34 -0.50 0.05
H 0.64 1.91 1.27
H 2.01 -0.06 1.27
Br -2.52 -0.57 -2.17
SMILES: NC/C=N/CBr

28
C12H15N
H -0.55 2.67 1.16
C 0.31 2.26 0.63
H 0.69 -0.91 2.38
C 0.46 -3.35 -0.60
H -2.29 1.35 -1.86
C 1.51 -3.47 0.31
H 1.88 3.03 -0.66
C -0.51 -2.37 -0.43
H 2.40 -2.67 2.08
C -1.44 0.57 -0.36
H 1.01 1.84 1.35
H -1.32 -2.27 -1.14
H 2.26 -4.23 0.18
C -0.10 2.58 -1.46
H 0.39 -4.04 -1.43
C -1.47 -0.39 0.79
H -1.07 3.09 -1.48
C 1.59 -2.58 1.38
N -2.46 0.67 -1.12
C -0.43 -1.48 0.64
C 0.62 -1.59 1.54
C 0.84 3.24 -0.43
H 0.72 4.30 -0.24
C -0.16 1.34 -0.53
H 0.26 2.44 -2.47
H -1.29 0.15 1.72
H -2.47 -0.82 0.84
H 0.64 0.64 -0.78
SMILES: N=C(Cc1ccccc1)C1CCC1

27
C14H9ClN2O
C -0.40 1.07 -1.51
C 0.48 -3.76 2.38
C 1.02 -1.97 3.59
C -1.24 1.12 -4.16
H 0.27 3.08 -1.88
C 0.92 -3.39 3.62
C 0.34 2.15 0.64
H 0.25 3.15 0.24
Cl -1.76 1.15 -5.81
H -1.91 -0.89 -3.84
C 0.63 -1.59 2.34
H -0.48 3.12 -4.22
C -1.44 -0.03 -3.40
C 0.75 1.96 1.96
H 1.33 -1.30 4.37
C 0.04 1.01 -0.10
C -1.01 -0.05 -2.08
O 0.30 -2.67 1.59
H 1.01 2.81 2.58
C -0.22 2.21 -2.29
H -1.14 -0.94 -1.48
H 1.14 -4.05 4.44
C -0.64 2.24 -3.61
N 0.13 -0.20 0.45
C 0.53 -0.27 1.72
H 0.25 -4.71 1.94
N 0.86 0.76 2.52
SMILES: Clc1ccc(-c2ccnc(-c3ccco3)n2)cc1